## Electron affinities of radicals, calculated (isolated molecules, 298.15 K, from a machine-learned potential, ±0.5 kcal/mol)

radical: anion; electron affinity (kcal/mol)
CO[CH]C(=O)NCN: CO[CH-]C(=O)NCN; 29.1
COCC(=O)NC[NH]: COCC(=O)NC[NH-]; 33.2
CC=C([O])CC(F)(F)F: CC=C([O-])CC(F)(F)F; 47.2
COCC(=O)[N]CN: COCC(=O)[N-]CN; 69.4
O=C([S])CCCl: O=C([S-])CCCl; 73.7